**Enthalpies of isomers (calculated, isolated molecules, 298.15 K)**

**C5H6N2O (±0.4 kcal/mol)**

isomer	relative enthalpy (kcal/mol)
N#C[C@@H]1CNC(=O)C1	0.0
Cc1nccn1C=O	4.3
CC(=O)N/C=C\C#N	6.1
CC(=O)n1cccn1	10.6
C=Cc1nc(N)co1	23.0
O=CN1C=CNC=C1	26.5
c1ncc([C@@H]2CO2)[nH]1	34.6
N#CCC1=NOCC1	50.6

**C6H10O3 (±0.19 kcal/mol)**

isomer	relative enthalpy (kcal/mol)
O=C[C@@H](/C=C/CO)CO	0.0
O=C[C@@H](/C=C\CO)CO	0.4

**C7H6FNO (±0.2 kcal/mol)**

isomer	relative enthalpy (kcal/mol)
O/N=C/c1ccc(F)cc1	0.0
O/N=C\c1ccc(F)cc1	2.0

**C7H15N2O2P (±0.5 kcal/mol)**

isomer	relative enthalpy (kcal/mol)
CC(=O)[C@@H](N)C(=O)NCP(C)C	0.0
CC(=O)NCC(=N)OCP(C)C	9.2
CP(C)[C@@H](N)C(=O)NC[C@H]1CO1	29.9